Tautomers (calculated, gas phase, 298.15 K, from a machine-learned potential, ±0.4 kcal/mol)

tautomer A,tautomer B,ΔH (A to B) (kcal/mol),ΔG (A to B) (kcal/mol),B at equilibrium (%)
OC#CCOC(F)(F)F,O=C=CCOC(F)(F)F,-32.6,-32.0,>99